**Computed reaction enthalpies from bond strengths (gas phase, 298.15 K, bond dissociation enthalpies in kJ/mol, ±3 kJ/mol)**

CC(C)(C)c1cnc(CN)cn1 + bromine (BrBr) → CC(C)(C)Br + NCc1cnc(Br)cn1
Broken: C-C in CC(C)(C)c1cnc(CN)cn1 402.1, Br-Br in bromine (BrBr) 192.5
Formed: C-Br in CC(C)(C)Br 297.3, C-Br in NCc1cnc(Br)cn1 320.2
ΔH = 594.6 - 617.5 = -22.9 kJ/mol

CC(C)(C)c1cnc(Cc2ccccc2)cn1 + chloromethane (CCl) → methane (C) + CC(C)(CCl)c1cnc(Cc2ccccc2)cn1
Broken: H-C in CC(C)(C)c1cnc(Cc2ccccc2)cn1 428.6, C-Cl in chloromethane (CCl) 349.7
Formed: H-C in methane (C) 438.0, C-Cl in CC(C)(CCl)c1cnc(Cc2ccccc2)cn1 361.0
ΔH = 778.3 - 799.0 = -20.7 kJ/mol